## Calculated enthalpies of isomers (gas phase, 298.15 K)

### C6H7NO2 (±0.4 kcal/mol)

isomer            enthalpy above the lowest of these (kcal/mol)
Oc1cc(C2CC2)no1   15.4
C=C(C#N)CO/C=C\O  10.1
ONc1ccccc1O       0.0

### C13H17NO (±0.2 kcal/mol)

isomer                   enthalpy above the lowest of these (kcal/mol)
NCCC(=O)/C=C\CCc1ccccc1  1.9
NCCC(=O)/C=C/CCc1ccccc1  0.0

### C7H7F5 (±0.2 kcal/mol)

isomer                     enthalpy above the lowest of these (kcal/mol)
FC(F)/C=C(/C1CC1)C(F)(F)F  1.6
FC(F)/C=C(\C1CC1)C(F)(F)F  0.0

### C15H18O (±0.3 kcal/mol)

isomer                           enthalpy above the lowest of these (kcal/mol)
C=C/C=C(/C(=O)C(C)(C)C)c1ccccc1  0.8
C=C/C=C(\C(=O)C(C)(C)C)c1ccccc1  0.0

### C6H7ClF2O (±0.2 kcal/mol)

isomer                        enthalpy above the lowest of these (kcal/mol)
O=C1[C@H](C(F)F)CC[C@@H]1Cl   0.8
O=C1[C@@H](Cl)CC[C@@H]1C(F)F  0.0

### C10H6N8O4 (±0.9 kcal/mol)

isomer                                      enthalpy above the lowest of these (kcal/mol)
C#CN[C@@H](C#Cc1nnnn1C(=O)C(=O)OC)c1nnon1   55.6
C#CCC(=O)n1nnnc1Nc1ncncc1C(=O)[N+](=O)[O-]  0.0

### C7H9NO2 (±0.5 kcal/mol)

isomer                          enthalpy above the lowest of these (kcal/mol)
CC#C/C(C[C@@H]1CO1)=N\O         108.1
C#CC/C(CC(C)=O)=N\O             82.1
C#CC(CC#N)(OC)OC                76.3
N#C[C@@H](C[C@H]1CO1)[C@H]1CO1  71.3
OCc1cc(C2CC2)no1                63.8
CC#C/C=N\CC(=O)OC               57.1
CC(=O)NCC#CCC=O                 45.3
COc1ccncc1OC                    34.9
CN(C)c1ccc(C=O)o1               34.1
CCOC(=O)/C=C/CC#N               18.5
OCCc1ccncc1O                    11.6
COC(=O)c1ccc(C)[nH]1            0.0

### C6H11BrO2 (±0.19 kcal/mol)

isomer                    enthalpy above the lowest of these (kcal/mol)
OC[C@@H]1CCC[C@H](Br)O1   2.8
OC[C@@H]1CCC[C@@H](Br)O1  0.0